Calculated enthalpies of isomers (gas phase, 298.15 K):

C8H13F2NO (±0.2 kcal/mol):

isomer: ΔH relative to the lowest isomer listed (kcal/mol)
C=C(CO/C=C/C(F)F)N(C)C: 0.0
C=C(CO/C=C\C(F)F)N(C)C: 1.1

C5H12OSi (±0.17 kcal/mol):

CCC/C(O)=C/[SiH3]: 0.0
CCC/C(O)=C\[SiH3]: 0.7

C7H11NO2 (±0.2 kcal/mol):

N#CCCO/C=C/CCO: 0.0
N#CCCO/C=C\CCO: 1.2

C6H12ClNO (±0.4 kcal/mol):

OC[C@H]1CCC[C@H](Cl)N1: 0.0
CCCN(C)C(=O)CCl: 2.0
COC1CCN(Cl)CC1: 38.3

C6H15NO2Si (±0.2 kcal/mol):

CO/C(CCCO)=N/C[SiH3]: 0.0
CO/C(CCCO)=N\C[SiH3]: 3.0

C10H11NO3 (±0.2 kcal/mol):

CC(=O)O[N@]1C[C@H]1Oc1ccccc1: 0.0
CC(=O)O[N@]1C[C@@H]1Oc1ccccc1: 1.6

C12H13F3O (±0.3 kcal/mol):

CC/C=C(\O)Cc1ccc(C(F)(F)F)cc1: 0.0
CC/C=C(/O)Cc1ccc(C(F)(F)F)cc1: 1.1

C13H10N2O (±0.3 kcal/mol):

N#Cc1ccc([C@H]2CC[C@@H](C#N)C2=O)cc1: 0.0
N#Cc1ccc([C@H]2CC[C@H](C#N)C2=O)cc1: 0.5